Conformers, computed (isolated molecules, atoms numbered as in the SMILES, hydrogens last, machine-learned potential, ±0.1 kcal/mol)

**C[C@](NN)(c1cccc(O)n1)[C@@](O)(/C=N/O)Sc1ncn[nH]1**

| conformer | shape | energy above the lowest (kcal/mol) |
| --- | --- | --- |
| 1 | C1-C2-N3-N4 56°; C2-N3-N4-H27 -31°; C1-C2-C5-C6 148°; C8-C9-O10-H32 179°; C1-C2-C12-O13 -44°; hydrogen bond O13-H···N19 1.97 Å | 0.00 |
| 2 | C1-C2-N3-N4 -62°; C2-N3-N4-H27 -86°; C1-C2-C5-C6 -31°; C8-C9-O10-H32 -178°; C1-C2-C12-O13 54°; hydrogen bond O13-H···N15 1.97 Å | 1.01 |
| 3 | C1-C2-N3-N4 173°; C2-N3-N4-H27 149°; C1-C2-C5-C6 106°; C8-C9-O10-H32 178°; C1-C2-C12-O13 36°; hydrogen bond O13-H···N11 2.03 Å | 1.43 |
| 4 | C1-C2-N3-N4 61°; C2-N3-N4-H27 144°; C1-C2-C5-C6 132°; C8-C9-O10-H32 177°; C1-C2-C12-O13 -48°; hydrogen bond N22-H···N15 2.09 Å | 1.77 |
| 5 | C1-C2-N3-N4 -68°; C2-N3-N4-H27 82°; C1-C2-C5-C6 -21°; C8-C9-O10-H32 180°; C1-C2-C12-O13 -57°; hydrogen bond O13-H···N19 1.87 Å | 2.41 |

**C[C@](NN)(c1cccc(O)n1)[C@@](O)(/C=N\O)Sc1ncn[nH]1**

| conformer | shape | energy above the lowest (kcal/mol) |
| --- | --- | --- |
| 1 | C1-C2-N3-N4 -169°; C2-N3-N4-H27 -157°; C1-C2-C5-C6 -90°; C8-C9-O10-H32 178°; C1-C2-C12-O13 39°; hydrogen bond O13-H···N19 1.89 Å | 0.00 |
| 2 | C1-C2-N3-N4 -72°; C2-N3-N4-H27 35°; C1-C2-C5-C6 -28°; C8-C9-O10-H32 -174°; C1-C2-C12-O13 48°; hydrogen bond O13-H···N19 1.97 Å | 3.37 |
| 3 | C1-C2-N3-N4 -61°; C2-N3-N4-H27 -89°; C1-C2-C5-C6 -33°; C8-C9-O10-H32 -2°; C1-C2-C12-O13 -178°; hydrogen bond O13-H···O16 1.81 Å; hydrogen bond N22-H···O13 2.07 Å | 3.62 |
| 4 | C1-C2-N3-N4 -67°; C2-N3-N4-H27 152°; C1-C2-C5-C6 156°; C8-C9-O10-H32 -180°; C1-C2-C12-O13 -175°; hydrogen bond O13-H···N19 1.93 Å | 3.67 |
| 5 | C1-C2-N3-N4 -54°; C2-N3-N4-H27 40°; C1-C2-C5-C6 -35°; C8-C9-O10-H32 -165°; C1-C2-C12-O13 -36°; hydrogen bond O10-H···N21 2.08 Å; hydrogen bond O13-H···O16 1.80 Å | 4.81 |

**C[C@](NN)(c1ccsc1)c1ncnc(/C=N/O)c1NN**

| conformer | shape | energy above the lowest (kcal/mol) |
| --- | --- | --- |
| 1 | C1-C2-N3-N4 64°; C2-N3-N4-H25 88°; C1-C2-C5-C6 133°; C1-C2-C10-N11 15°; N13-C14-C15-N16 -174°; hydrogen bond N20-H···N16 2.04 Å | 0.00 |
| 2 | C1-C2-N3-N4 176°; C2-N3-N4-H25 150°; C1-C2-C5-C6 18°; C1-C2-C10-N11 -101°; N13-C14-C15-N16 180°; hydrogen bond N20-H···N16 2.06 Å | 1.22 |
| 3 | C1-C2-N3-N4 64°; C2-N3-N4-H25 152°; C1-C2-C5-C6 -61°; C1-C2-C10-N11 10°; N13-C14-C15-N16 -175° | 1.97 |
| 4 | C1-C2-N3-N4 -179°; C2-N3-N4-H25 75°; C1-C2-C5-C6 44°; C1-C2-C10-N11 -109°; N13-C14-C15-N16 167° | 3.20 |
| 5 | C1-C2-N3-N4 63°; C2-N3-N4-H25 -30°; C1-C2-C5-C6 -67°; C1-C2-C10-N11 28°; N13-C14-C15-N16 -175°; hydrogen bond N19-H···N16 1.94 Å | 3.37 |

**C[C@](NN)(c1ccsc1)c1ncnc(/C=N\O)c1NN**

| conformer | shape | energy above the lowest (kcal/mol) |
| --- | --- | --- |
| 1 | C1-C2-N3-N4 67°; C2-N3-N4-H25 87°; C1-C2-C5-C6 119°; C1-C2-C10-N11 19°; N13-C14-C15-N16 -130°; hydrogen bond N20-H···O17 2.30 Å | 0.00 |
| 2 | C1-C2-N3-N4 179°; C2-N3-N4-H25 -43°; C1-C2-C5-C6 41°; C1-C2-C10-N11 -105°; N13-C14-C15-N16 -124° | 1.32 |
| 3 | C1-C2-N3-N4 66°; C2-N3-N4-H25 -88°; C1-C2-C5-C6 -53°; C1-C2-C10-N11 25°; N13-C14-C15-N16 -80° | 1.89 |
| 4 | C1-C2-N3-N4 179°; C2-N3-N4-H25 -44°; C1-C2-C5-C6 -157°; C1-C2-C10-N11 -104°; N13-C14-C15-N16 -49° | 3.51 |
| 5 | C1-C2-N3-N4 63°; C2-N3-N4-H25 90°; C1-C2-C5-C6 -92°; C1-C2-C10-N11 -145°; N13-C14-C15-N16 130° | 4.18 |

**C[C@](NN)(c1cocn1)[C@@](Cl)(OCCO)C(=O)Cl**

| conformer | shape | energy above the lowest (kcal/mol) |
| --- | --- | --- |
| 1 | C1-C2-N3-N4 -166°; C2-N3-N4-H23 -88°; C1-C2-C5-C6 -5°; C1-C2-C10-Cl11 54°; C2-C10-O12-C13 -166°; hydrogen bond N4-H···N9 2.17 Å; hydrogen bond O15-H···N9 2.12 Å | 0.00 |
| 2 | C1-C2-N3-N4 -170°; C2-N3-N4-H23 89°; C1-C2-C5-C6 -78°; C1-C2-C10-Cl11 -51°; C2-C10-O12-C13 -176° | 3.25 |
| 3 | C1-C2-N3-N4 67°; C2-N3-N4-H23 36°; C1-C2-C5-C6 -20°; C1-C2-C10-Cl11 -163°; C2-C10-O12-C13 -178°; hydrogen bond N4-H···O12 2.29 Å | 3.31 |
| 4 | C1-C2-N3-N4 -164°; C2-N3-N4-H23 -152°; C1-C2-C5-C6 -101°; C1-C2-C10-Cl11 -53°; C2-C10-O12-C13 176° | 3.47 |
| 5 | C1-C2-N3-N4 48°; C2-N3-N4-H23 -85°; C1-C2-C5-C6 104°; C1-C2-C10-Cl11 179°; C2-C10-O12-C13 175°; hydrogen bond N4-H···O12 2.12 Å | 3.67 |

**C[C@H](NN)N(B(O)OCO)c1c(C=O)ccc2oc(Br)nc12**

| conformer | shape | energy above the lowest (kcal/mol) |
| --- | --- | --- |
| 1 | C1-C2-N3-N4 178°; C2-N3-N4-H28 87°; C1-C2-N5-B6 60°; C2-N5-B6-O7 -173°; N5-B6-O7-H30 -3°; hydrogen bond O10-H···O7 2.23 Å | 0.00 |
| 2 | C1-C2-N3-N4 -71°; C2-N3-N4-H28 -33°; C1-C2-N5-B6 31°; C2-N5-B6-O7 -162°; N5-B6-O7-H30 1° | 5.60 |
| 3 | C1-C2-N3-N4 177°; C2-N3-N4-H28 91°; C1-C2-N5-B6 58°; C2-N5-B6-O7 -166°; N5-B6-O7-H30 -173° | 6.02 |
| 4 | C1-C2-N3-N4 158°; C2-N3-N4-H28 -118°; C1-C2-N5-B6 -149°; C2-N5-B6-O7 -11°; N5-B6-O7-H30 -27°; hydrogen bond O10-H···O14 1.92 Å | 6.21 |
| 5 | C1-C2-N3-N4 -41°; C2-N3-N4-H28 -144°; C1-C2-N5-B6 -113°; C2-N5-B6-O7 -180°; N5-B6-O7-H30 -176° | 13.04 |